## Conformers, computed (gas phase, atoms numbered as in the SMILES, hydrogens last, ±0.1 kcal/mol)

### O=C([C@@H](O)COc1ccncn1)[C@H]1CNC[C@H]2CNCN[C@H]21

conformer	shape	relative energy (kcal/mol)
1	O1-C2-C3-O4 155°; C2-C3-O4-H24 97°; C2-C3-C5-O6 -40°; C3-C5-O6-C7 -80°; C5-O6-C7-C8 -171°; C2 on C13 equatorial; C18 on C17 equatorial; N21 on C22 axial; C16 on C17 axial; C13 on C22 equatorial; hydrogen bond O4-H···N12 1.90 Å; hydrogen bond N21-H···O1 2.12 Å	0.00
2	O1-C2-C3-O4 -148°; C2-C3-O4-H24 173°; C2-C3-C5-O6 179°; C3-C5-O6-C7 178°; C5-O6-C7-C8 -180°; C2 on C13 equatorial; C18 on C17 equatorial; N21 on C22 axial; C16 on C17 axial; C13 on C22 equatorial; hydrogen bond N21-H···O1 2.16 Å	2.21
3	O1-C2-C3-O4 -161°; C2-C3-O4-H24 176°; C2-C3-C5-O6 177°; C3-C5-O6-C7 -180°; C5-O6-C7-C8 179°; C2 on C13 equatorial; C18 on C17 equatorial; N21 on C22 axial; C16 on C17 axial; C13 on C22 equatorial	3.14
4	O1-C2-C3-O4 -141°; C2-C3-O4-H24 176°; C2-C3-C5-O6 180°; C3-C5-O6-C7 -180°; C5-O6-C7-C8 -180°; C2 on C13 equatorial; C18 on C17 equatorial; N21 on C22 axial; C16 on C17 axial; C13 on C22 equatorial	3.32
5	O1-C2-C3-O4 -39°; C2-C3-O4-H24 41°; C2-C3-C5-O6 -61°; C3-C5-O6-C7 94°; C5-O6-C7-C8 -178°	5.73

### O=C([C@@H](O)COc1ccncn1)[C@H]1CNC[C@H]2CNCN[C@@H]21

conformer	shape	relative energy (kcal/mol)
1	O1-C2-C3-O4 -2°; C2-C3-O4-H24 5°; C2-C3-C5-O6 -52°; C3-C5-O6-C7 -178°; C5-O6-C7-C8 179°; C2 on C13 equatorial; C18 on C17 equatorial; N21 on C22 equatorial; C16 on C17 equatorial; C13 on C22 equatorial; hydrogen bond O4-H···O1 1.99 Å	0.00
2	O1-C2-C3-O4 -2°; C2-C3-O4-H24 1°; C2-C3-C5-O6 75°; C3-C5-O6-C7 -176°; C5-O6-C7-C8 -180°; C2 on C13 equatorial; C18 on C17 equatorial; N21 on C22 equatorial; C16 on C17 equatorial; C13 on C22 equatorial; hydrogen bond O4-H···O1 1.96 Å	0.66
3	O1-C2-C3-O4 -177°; C2-C3-O4-H24 -48°; C2-C3-C5-O6 -121°; C3-C5-O6-C7 69°; C5-O6-C7-C8 -175°; C2 on C13 equatorial; C18 on C17 equatorial; N21 on C22 equatorial; C16 on C17 equatorial; C13 on C22 equatorial; hydrogen bond O4-H···N21 1.76 Å	3.29
4	O1-C2-C3-O4 135°; C2-C3-O4-H24 -170°; C2-C3-C5-O6 60°; C3-C5-O6-C7 -174°; C5-O6-C7-C8 173°; C2 on C13 equatorial; C18 on C17 equatorial; N21 on C22 equatorial; C16 on C17 equatorial; C13 on C22 equatorial	4.03
5	O1-C2-C3-O4 -166°; C2-C3-O4-H24 42°; C2-C3-C5-O6 -63°; C3-C5-O6-C7 -113°; C5-O6-C7-C8 -24°; hydrogen bond O4-H···N21 1.82 Å	4.05

### C#C[C@H]1C=C1B(O)O

conformer	shape	relative energy (kcal/mol)
1	C4-C5-B6-O7 122°; C5-B6-O7-H12 -1°; C5-B6-O8-H13 179°	0.00
2	C4-C5-B6-O7 -53°; C5-B6-O7-H12 0°; C5-B6-O8-H13 0°	1.33
3	C4-C5-B6-O7 16°; C5-B6-O7-H12 2°; C5-B6-O8-H13 180°	1.42

### CN(c1cccc(S(N)(=O)=O)c1)[C@H]1CCCCCCN1

conformer	shape	relative energy (kcal/mol)
1	C1-N2-C3-C4 -170°; C6-C7-S8-N9 -86°; C7-S8-N9-H27 -114°; C1-N2-C13-C14 -57°	0.00
2	C1-N2-C3-C4 -7°; C6-C7-S8-N9 -88°; C7-S8-N9-H27 -118°; C1-N2-C13-C14 -71°	0.21
3	C1-N2-C3-C4 -172°; C6-C7-S8-N9 -98°; C7-S8-N9-H27 -123°; C1-N2-C13-C14 -57°	0.59
4	C1-N2-C3-C4 -174°; C6-C7-S8-N9 -96°; C7-S8-N9-H27 112°; C1-N2-C13-C14 -55°	1.25
5	C1-N2-C3-C4 161°; C6-C7-S8-N9 -89°; C7-S8-N9-H27 -120°; C1-N2-C13-C14 -68°	1.41

### CN(C)NC(=O)NCF

conformer	shape	relative energy (kcal/mol)
1	C1-N2-N4-C5 145°; N2-N4-C5-O6 160°; N4-C5-N7-C8 169°; C5-N7-C8-F9 -87°	0.00
2	C1-N2-N4-C5 80°; N2-N4-C5-O6 -149°; N4-C5-N7-C8 7°; C5-N7-C8-F9 -95°	5.74

### O=C(O)C/C=C/C=C\C=C\Cl

conformer	shape	relative energy (kcal/mol)
1	O1-C2-O3-H12 0°; O1-C2-C4-C5 10°; C2-C4-C5-C6 128°; C5-C6-C7-C8 179°; C7-C8-C9-C10 -179°	0.00
2	O1-C2-O3-H12 1°; O1-C2-C4-C5 -119°; C2-C4-C5-C6 116°; C5-C6-C7-C8 180°; C7-C8-C9-C10 -180°	0.34
3	O1-C2-O3-H12 0°; O1-C2-C4-C5 -57°; C2-C4-C5-C6 114°; C5-C6-C7-C8 180°; C7-C8-C9-C10 180°	1.38
4	O1-C2-O3-H12 1°; O1-C2-C4-C5 24°; C2-C4-C5-C6 0°; C5-C6-C7-C8 180°; C7-C8-C9-C10 179°	1.39
5	O1-C2-O3-H12 0°; O1-C2-C4-C5 -9°; C2-C4-C5-C6 -130°; C5-C6-C7-C8 -175°; C7-C8-C9-C10 43°	2.98